Calculated positions (Å), relaxed molecules. Atoms in no particular order

atom x y z
C1 0.129 -0.295 -1.583
Br2 0.130 -2.150 1.476
H3 -1.385 -1.781 -0.952
H4 0.802 -1.124 -1.817
C5 0.356 0.519 0.578
O6 0.237 1.095 2.776
C7 -0.685 -0.534 0.704
H8 -1.931 -0.102 -0.968
C9 0.826 0.662 -0.661
C10 -1.084 -0.757 -0.756
O11 1.800 2.001 1.565
H12 1.621 1.336 -0.938
H13 -1.498 -0.294 1.378
H14 -0.159 0.165 -2.526
N15 0.841 1.260 1.725

Bonds of each atom but hydrogen, with their lengths:
C1: H4 1.093, C9 1.501, C10 1.539, H14 1.088
Br2: C7 1.968
C5: C7 1.486, C9 1.333, N15 1.449
O6: N15 1.223
C7: Br2 1.968, C5 1.486, C10 1.530, H13 1.083
C9: C1 1.501, C5 1.333, H12 1.078
C10: C1 1.539, H3 1.085, C7 1.530, H8 1.092
O11: N15 1.222
N15: C5 1.449, O6 1.223, O11 1.222

Double bonds: C5=C9, O6=N15

SMILES: O=[N+]([O-])C1=CCC[C@H]1Br

Atoms in the order of the SMILES: O6, N15, O11, C5, C9, C1, C10, C7, Br2


atom x y z
C1 -1.868 1.179 0.258
C2 2.281 0.822 0.116
H3 -2.009 2.252 0.351
H4 -2.381 0.682 1.083
H5 3.295 0.775 -0.259
H6 1.795 1.787 0.111
C7 -0.062 -0.340 -0.038
O8 -0.451 -0.689 -1.346
H9 -0.256 -2.369 0.588
C10 1.450 -0.377 0.067
H11 -2.294 0.833 -0.683
H12 -0.182 1.207 -2.157
H13 1.127 0.054 -2.488
H14 -0.445 -0.143 -3.285
H15 1.873 -1.290 -0.342
H16 -1.756 -1.478 0.595
C17 0.049 0.162 -2.367
N18 -0.560 -1.199 2.285
H19 -0.905 -0.279 2.528
C20 -0.700 -1.410 0.856
O21 -0.467 0.961 0.299
O22 2.040 0.045 1.294
H23 0.421 -1.184 2.532

Bonds of each atom but hydrogen, with their lengths:
C1: H3 1.086, H4 1.091, H11 1.089, O21 1.418
C2: H5 1.082, H6 1.080, C10 1.460, O22 1.432
C7: O8 1.409, C10 1.516, C20 1.533, O21 1.404
O8: C7 1.409, C17 1.420
C10: C2 1.460, C7 1.516, H15 1.086, O22 1.425
C17: O8 1.420, H12 1.091, H13 1.090, H14 1.086
N18: H19 1.012, C20 1.451, H23 1.012
C20: C7 1.533, H9 1.090, H16 1.090, N18 1.451
O21: C1 1.418, C7 1.404
O22: C2 1.432, C10 1.425

SMILES: COC(CN)(OC)[C@H]1CO1

Atoms in the order of the SMILES: C1, O21, C7, C20, N18, O8, C17, C10, C2, O22


atom x y z
C1 1.563 0.201 0.281
H2 1.476 0.407 -1.786
H3 4.574 0.770 1.507
H4 -0.783 0.019 -1.991
H5 -2.400 -2.028 -0.968
N6 3.581 0.635 1.498
H7 -0.803 1.276 0.808
N8 -0.374 -0.254 -1.114
C9 -2.547 -1.059 -0.508
O10 -1.626 0.829 0.593
C11 -1.296 -0.401 -0.017
H12 1.092 -0.046 1.223
C13 -3.760 -0.521 -0.410
H14 -3.903 0.442 0.054
H15 3.161 0.169 2.280
C16 0.915 0.137 -0.899
H17 -4.625 -1.044 -0.790
C18 2.981 0.603 0.267
O19 3.585 0.922 -0.742
H20 -0.810 -1.057 0.714

Bonds of each atom but hydrogen, with their lengths:
C1: H12 1.082, C16 1.348, C18 1.474
N6: H3 1.002, H15 1.003, C18 1.370
N8: H4 1.005, C11 1.441, C16 1.364
C9: H5 1.083, C11 1.496, C13 1.331
O10: H7 0.961, C11 1.412
C11: N8 1.441, C9 1.496, O10 1.412, H20 1.096
C13: C9 1.331, H14 1.078, H17 1.080
C16: C1 1.348, H2 1.084, N8 1.364
C18: C1 1.474, N6 1.370, O19 1.218
O19: C18 1.218

Double bonds: C1=C16, C9=C13, C18=O19

C11 [C@H]: H20, O10, N8 anticlockwise seen from C9
C16=C1 E: N8 and C18 on opposite sides

SMILES: C=C[C@H](O)N/C=C/C(N)=O

Atoms in the order of the SMILES: C13, C9, C11, O10, N8, C16, C1, C18, N6, O19


atom x y z
H1 -1.006 -0.193 2.437
C2 1.504 -0.447 -1.736
H3 0.395 -1.000 1.715
H4 -1.235 -0.248 -1.687
H5 0.195 -1.177 -3.373
C6 0.908 -1.499 -2.629
O7 0.552 1.934 3.418
O8 1.534 1.533 1.524
C9 -0.719 2.097 1.479
H10 -0.680 3.142 1.188
O11 -0.944 1.862 -0.862
H12 1.182 0.574 -1.879
C13 0.488 -1.407 -1.188
H14 -1.520 1.936 2.194
H15 0.859 -2.182 -0.533
N16 -0.913 -0.070 0.338
H17 -1.225 -1.703 1.571
C18 -0.886 -0.881 -0.876
N19 0.563 1.824 2.203
H20 2.531 -0.568 -1.426
H21 -1.595 -1.701 -0.743
C22 -0.850 1.277 0.204
C23 -0.664 -0.770 1.583
H24 1.530 -2.331 -2.922

Bonds of each atom but hydrogen, with their lengths:
C2: C6 1.503, H12 1.080, C13 1.501, H20 1.080
C6: C2 1.503, H5 1.080, C13 1.504, H24 1.079
O7: N19 1.220
O8: N19 1.220
C9: H10 1.085, H14 1.086, N19 1.497, C22 1.522
O11: C22 1.220
C13: C2 1.501, C6 1.504, H15 1.080, C18 1.504
N16: C18 1.460, C22 1.355, C23 1.450
C18: H4 1.086, C13 1.504, N16 1.460, H21 1.092
N19: O7 1.220, O8 1.220, C9 1.497
C22: C9 1.522, O11 1.220, N16 1.355
C23: H1 1.086, H3 1.092, N16 1.450, H17 1.089

Double bonds: O8=N19, O11=C22

SMILES: CN(CC1CC1)C(=O)C[N+](=O)[O-]

Atoms in the order of the SMILES: C23, N16, C18, C13, C6, C2, C22, O11, C9, N19, O8, O7


atom x y z
O1 0.527 -0.794 -1.208
H2 -0.839 0.565 -2.120
H3 0.833 1.647 1.894
H4 0.518 -0.085 2.138
C5 0.780 0.681 1.404
H6 -0.721 -1.230 0.430
H7 -1.400 -1.191 -2.047
C8 -0.423 -0.417 -0.227
H9 1.744 0.438 0.957
C10 -0.796 -0.397 -1.628
O11 -0.224 0.780 0.404

Bonds of each atom but hydrogen, with their lengths:
O1: C8 1.417, C10 1.444
C5: H3 1.084, H4 1.093, H9 1.090, O11 1.420
C8: O1 1.417, H6 1.087, C10 1.450, O11 1.368
C10: O1 1.444, H2 1.081, H7 1.082, C8 1.450
O11: C5 1.420, C8 1.368

SMILES: CO[C@H]1CO1

Atoms in the order of the SMILES: C5, O11, C8, C10, O1


atom x y z
C1 -0.281 -1.177 -1.190
S2 0.552 -2.606 -0.496
H3 1.565 1.670 0.831
C4 0.494 1.847 0.737
H5 -0.084 -1.183 -2.256
H6 -1.347 -1.224 -0.985
H7 0.344 2.532 -0.095
C8 -0.188 0.549 0.445
H9 0.109 2.278 1.654
H10 -0.119 -2.593 0.661
S11 -1.279 -0.170 1.422
O12 0.235 0.075 -0.729

Bonds of each atom but hydrogen, with their lengths:
C1: S2 1.794, H5 1.084, H6 1.087, O12 1.430
S2: C1 1.794, H10 1.338
C4: H3 1.090, H7 1.088, C8 1.495, H9 1.084
C8: C4 1.495, S11 1.631, O12 1.335
S11: C8 1.631
O12: C1 1.430, C8 1.335

Double bond: C8=S11

SMILES: CC(=S)OCS

Atoms in the order of the SMILES: C4, C8, S11, O12, C1, S2